Proton affinities, calculated (isolated molecules, 298.15 K, ±0.02 eV)

CC(=O)Oc1cccc(C=CCN(C)C)c1:

ion formed,atom,proton affinity (eV)
CC(=O)Oc1cccc(C=CC[NH+](C)C)c1,N,10.504
CC(=[OH+])Oc1cccc(C=CCN(C)C)c1,O,8.848
CC(=O)[OH+]c1cccc(C=CCN(C)C)c1,O,7.975

C=C(C(=O)O)C1CO1:

ion formed,atom,proton affinity (eV)
C=C(C(O)=[OH+])C1CO1,O,8.808

NCc1cncc(S)c1:

ion formed,atom,proton affinity (eV)
NCc1c[nH+]cc(S)c1,N,9.833
[NH3+]Cc1cncc(S)c1,N,9.322
NCc1cncc([SH2+])c1,S,8.128

CS(=O)(=O)CC(=O)NCCl:

ion formed,atom,proton affinity (eV)
CS(=O)(=O)CC(=[OH+])NCCl,O,8.822

COCC(N)(C#N)CS(C)(=O)=O:

ion formed,atom,proton affinity (eV)
COCC([NH3+])(C#N)CS(C)(=O)=O,N,9.276
C[OH+]CC(N)(C#N)CS(C)(=O)=O,O,8.683
COCC(N)(C#[NH+])CS(C)(=O)=O,N,8.545

C#Cc1coc(S)n1:

ion formed,atom,proton affinity (eV)
C#Cc1coc(S)[nH+]1,N,9.191
C#Cc1coc([SH2+])n1,S,7.409